**Heats of reaction (computed, gas phase, 298.15 K, ±2 kJ/mol)**

reaction: heat of reaction (kJ/mol); Gibbs energy of reaction (kJ/mol)
- C=Cc1ccc(S)cc1 + C -> C=C + Cc1ccc(S)cc1: 30; 23
- CP(C)CC(=O)S + C -> CC(=O)S + CP(C)C: 13; 2
- O=C(O)CC1=NCCO1 -> CC1=NCCO1 + O=C=O: -33; -78
- COCCNC(=O)CN + C -> CN + COCCNC(C)=O: 24; 13